## Conformers, calculated (gas phase, atoms numbered as in the SMILES, hydrogens last, ±0.4 kJ/mol)

### CC(=O)OCC(=S)[Si](C)(C)C

| conformer | shape | relative energy (kJ/mol) |
| --- | --- | --- |
| 1 | C1-C2-O4-C5 -172°; C2-O4-C5-C6 80°; O4-C5-C6-S7 -2°; C5-C6-Si8-C9 2° | 0.00 |
| 2 | C1-C2-O4-C5 -179°; C2-O4-C5-C6 -161°; O4-C5-C6-S7 -145°; C5-C6-Si8-C9 -80° | 4.00 |
| 3 | C1-C2-O4-C5 -180°; C2-O4-C5-C6 -155°; O4-C5-C6-S7 -145°; C5-C6-Si8-C9 39° | 4.05 |
| 4 | C1-C2-O4-C5 -175°; C2-O4-C5-C6 -79°; O4-C5-C6-S7 157°; C5-C6-Si8-C9 -165° | 4.12 |
| 5 | C1-C2-O4-C5 178°; C2-O4-C5-C6 -65°; O4-C5-C6-S7 -51°; C5-C6-Si8-C9 -120° | 5.43 |

### CCS(=O)(=O)NCBr

| conformer | shape | relative energy (kJ/mol) |
| --- | --- | --- |
| 1 | C1-C2-S3-O4 51°; C2-S3-N6-C7 -77°; S3-N6-C7-Br8 87° | 0.00 |
| 2 | C1-C2-S3-O4 -68°; C2-S3-N6-C7 -79°; S3-N6-C7-Br8 87° | 2.66 |
| 3 | C1-C2-S3-O4 179°; C2-S3-N6-C7 101°; S3-N6-C7-Br8 -114° | 8.84 |
| 4 | C1-C2-S3-O4 -49°; C2-S3-N6-C7 111°; S3-N6-C7-Br8 83° | 11.30 |

### NC(=O)CN(C=O)Cc1ccc(F)cc1

| conformer | shape | relative energy (kJ/mol) |
| --- | --- | --- |
| 1 | H16-N1-C2-O3 -7°; N1-C2-C4-N5 -79°; C2-C4-N5-C6 86°; C4-N5-C6-O7 2°; C4-N5-C8-C9 -62°; hydrogen bond N1-H···O7 2.15 Å | 0.00 |
| 2 | H16-N1-C2-O3 -8°; N1-C2-C4-N5 -81°; C2-C4-N5-C6 86°; C4-N5-C6-O7 1°; C4-N5-C8-C9 -65°; hydrogen bond N1-H···O7 2.15 Å | 0.02 |
| 3 | H16-N1-C2-O3 -4°; N1-C2-C4-N5 58°; C2-C4-N5-C6 -84°; C4-N5-C6-O7 2°; C4-N5-C8-C9 -61°; hydrogen bond N1-H···O7 2.04 Å | 2.78 |
| 4 | H16-N1-C2-O3 -2°; N1-C2-C4-N5 57°; C2-C4-N5-C6 -85°; C4-N5-C6-O7 2°; C4-N5-C8-C9 -75°; hydrogen bond N1-H···O7 2.07 Å | 3.19 |

### C=C[C@H](O)S/C=C/OC(C)=O

| conformer | shape | relative energy (kJ/mol) |
| --- | --- | --- |
| 1 | C1-C2-C3-O4 8°; C2-C3-O4-H16 -169°; C2-C3-S5-C6 59°; C3-S5-C6-C7 124°; C6-C7-O8-C9 178° | 0.00 |
| 2 | C1-C2-C3-O4 4°; C2-C3-O4-H16 -174°; C2-C3-S5-C6 57°; C3-S5-C6-C7 -133°; C6-C7-O8-C9 180° | 1.04 |
| 3 | C1-C2-C3-O4 -1°; C2-C3-O4-H16 -65°; C2-C3-S5-C6 -171°; C3-S5-C6-C7 130°; C6-C7-O8-C9 178° | 1.46 |
| 4 | C1-C2-C3-O4 -1°; C2-C3-O4-H16 -69°; C2-C3-S5-C6 -169°; C3-S5-C6-C7 -121°; C6-C7-O8-C9 -179° | 2.64 |
| 5 | C1-C2-C3-O4 -127°; C2-C3-O4-H16 -173°; C2-C3-S5-C6 59°; C3-S5-C6-C7 -125°; C6-C7-O8-C9 -178° | 5.41 |